Enthalpies of isomers, computed (isolated molecules, 298.15 K)

C12H15F4N3O2S (±0.014 eV):

| isomer | relative enthalpy (eV) |
| --- | --- |
| N[C@@H](C[C@]12COC[C@@H]1NCN2)c1c(F)csc1OC(F)(F)F | 0.816 |
| N[C@@H](C[C@]12COC[C@H]1NCN2)c1c(F)csc1OC(F)(F)F | 0.000 |
| N[C@@H](C[C@@]12COC[C@@H]1NCN2)c1c(F)csc1OC(F)(F)F | 0.019 |
| N[C@@H](C[C@@]12COC[C@H]1NCN2)c1c(F)csc1OC(F)(F)F | 0.846 |

C6H11F3N2 (±0.009 eV):

| isomer | relative enthalpy (eV) |
| --- | --- |
| C/N=C(/CN(C)C)C(F)(F)F | 0.056 |
| C/N=C(\CN(C)C)C(F)(F)F | 0.000 |

C12H13ClOS2 (±0.011 eV):

| isomer | relative enthalpy (eV) |
| --- | --- |
| C=C[C@@H](S/C=C\[S@](C)=O)c1ccc(Cl)cc1 | 0.105 |
| C=C[C@@H](S/C=C\[S@@](C)=O)c1ccc(Cl)cc1 | 0.112 |
| C=C[C@@H](S/C=C/[S@](C)=O)c1ccc(Cl)cc1 | 0.000 |
| C=C[C@@H](S/C=C/[S@@](C)=O)c1ccc(Cl)cc1 | 0.006 |

C8H16O2Si (±0.009 eV):

| isomer | relative enthalpy (eV) |
| --- | --- |
| CCOC(=O)/C=C/[Si](C)(C)C | 0.000 |
| CCOC(=O)/C=C\[Si](C)(C)C | 0.026 |

C2H3F3O4S (±0.02 eV):

| isomer | relative enthalpy (eV) |
| --- | --- |
| O=S(=O)(O)COC(F)(F)F | 0.162 |
| O=S(=O)(O)OCC(F)(F)F | 0.000 |

C14H16 (±0.01 eV):

| isomer | relative enthalpy (eV) |
| --- | --- |
| C#Cc1cccc(/C=C/CC(C)C)c1 | 0.000 |
| C#Cc1cccc(/C=C\CC(C)C)c1 | 0.078 |

C10H8ClF (±0.02 eV):

| isomer | relative enthalpy (eV) |
| --- | --- |
| C#C[C@@H](F)Cc1ccc(Cl)cc1 | 0.000 |
| FC[C@@H]1C=C1c1ccc(Cl)cc1 | 0.493 |

C5H7NO2 (±0.008 eV):

| isomer | relative enthalpy (eV) |
| --- | --- |
| N#C[C@@H]1O[C@H]1CCO | 0.033 |
| N#C[C@@H]1O[C@@H]1CCO | 0.000 |